Bond strengths of FC(F)(F)OC1NC1CSC1SCCS1, calculated (isolated molecules, 298.15 K, some bonds left out, ±0.6 kcal/mol):

| bond | radicals formed | bond dissociation enthalpy (kcal/mol) |
| --- | --- | --- |
| C-F | fluorine atom, [F] + F[C](F)OC1NC1CSC1SCCS1 | 128.3 |
| C-H | FC(F)(F)O[C]1NC1CSC1SCCS1 + hydrogen atom, [H] | 105.3 |
| C-O | [O]C(F)(F)F + [CH]1NC1CSC1SCCS1 | 104.7 |
| C-H | FC(F)(F)OC1N[C]1CSC1SCCS1 + hydrogen atom, [H] | 102.9 |
| N-H | FC(F)(F)OC1[N]C1CSC1SCCS1 + hydrogen atom, [H] | 98.7 |
| C-H | FC(F)(F)OC1NC1CSC1S[CH]CS1 + hydrogen atom, [H] | 92.7 |
| C-H | FC(F)(F)OC1NC1[CH]SC1SCCS1 + hydrogen atom, [H] | 92.6 |
| C-C | FC(F)(F)OC1[CH]N1 + [CH2]SC1SCCS1 | 90.5 |
| C-H | FC(F)(F)OC1NC1CS[C]1SCCS1 + hydrogen atom, [H] | 84.9 |
| C-S | [CH2]C1NC1OC(F)(F)F + [S]C1SCCS1 | 69.7 |